## Conformers of CC(=O)Nc1c(/N=C\[C@H]2CCSC2)ncnc1[N+](=O)[O-], computed (gas phase, atoms numbered as in the SMILES, hydrogens last, ±0.1 kcal/mol)

conformer: shape | ΔE (kcal/mol)
- 1: C1-C2-N4-C5 176°; C2-N4-C5-C6 58°; C5-C6-N7-C8 -122°; N7-C8-C9-C10 136°; N16-C17-N18-O19 143°; hydrogen bond N4-H···O19 2.09 Å | 0.00
- 2: C1-C2-N4-C5 -180°; C2-N4-C5-C6 -56°; C5-C6-N7-C8 122°; N7-C8-C9-C10 108°; N16-C17-N18-O19 -144°; hydrogen bond N4-H···O19 2.08 Å | 0.04
- 3: C1-C2-N4-C5 -176°; C2-N4-C5-C6 -58°; C5-C6-N7-C8 120°; N7-C8-C9-C10 104°; N16-C17-N18-O19 39°; hydrogen bond N4-H···O20 2.10 Å | 0.57
- 4: C1-C2-N4-C5 -178°; C2-N4-C5-C6 134°; C5-C6-N7-C8 -131°; N7-C8-C9-C10 135°; N16-C17-N18-O19 132° | 3.49